## Calculated bond strengths (gas phase, 298.15 K, ±0.5 kcal/mol)

### C=CC(C)NC=CC(F)(F)F

bond  radicals formed                bond dissociation enthalpy (kcal/mol)
C-F   C=CC(C)NC=C[C](F)F + [F]       118.2
C-H   C=CC(C)NC=[C]C(F)(F)F + [H]    115.9
C-C   [CH]=CNC(C)C=C + F[C](F)F      114.2
C-H   [CH]=CC(C)NC=CC(F)(F)F + [H]   111.8
C-H   C=CC(C)N[C]=CC(F)(F)F + [H]    109.6
C-H   C=[C]C(C)NC=CC(F)(F)F + [H]    108.7
C-N   C=CC(C)[NH] + [CH]=CC(F)(F)F   105.4
C-H   [CH2]C(C=C)NC=CC(F)(F)F + [H]  102.9
C-C   [CH]=C + C[CH]NC=CC(F)(F)F     92.5
N-H   C=CC(C)[N]C=CC(F)(F)F + [H]    90.2
C-H   C=C[C](C)NC=CC(F)(F)F + [H]    78.1
C-C   C=C[CH]NC=CC(F)(F)F + [CH3]    69.7
C-N   C=C[CH]C + [NH]C=CC(F)(F)F     62.1

### C1=CC(C2CC2)C=CN1

bond  radicals formed            bond dissociation enthalpy (kcal/mol)
C-H   [C]1=CNC=CC1C1CC1 + [H]    113.1
C-H   [C]1=CC(C2CC2)C=CN1 + [H]  111.6
C-H   [CH]1CC1C1C=CNC=C1 + [H]   108.6
C-H   C1=CC([C]2CC2)C=CN1 + [H]  106.6
N-H   C1=CC(C2CC2)C=C[N]1 + [H]  81.2
C-H   C1=C[C](C2CC2)C=CN1 + [H]  71.7
C-C   [CH]1C=CNC=C1 + [CH]1CC1   70.6